Computed positions (Å), a relaxed molecule. Atoms in no particular order

H1: at (-1.04, -0.56, 0.02)
H2: at (1.56, -2.13, 2.49)
O3: at (-2.01, 0.80, -1.92)
H4: at (1.68, -2.19, 0.72)
H5: at (0.11, -2.45, 1.53)
C6: at (-1.46, 1.70, -1.34)
C7: at (1.05, -1.91, 1.56)
S8: at (0.75, -0.13, 1.57)
H9: at (0.43, 2.08, -0.43)
H10: at (-0.90, 1.91, 0.69)
H11: at (-1.67, 2.75, -1.60)
C12: at (-0.47, 1.50, -0.23)
N13: at (1.38, -0.91, -1.94)
C14: at (-0.12, 0.03, -0.01)
C15: at (0.70, -0.49, -1.11)

Bonds of each atom but hydrogen, with their lengths:
O3: C6 1.20
C6: O3 1.20, H11 1.10, C12 1.50
C7: H2 1.08, H4 1.09, H5 1.08, S8 1.81
S8: C7 1.81, C14 1.81
C12: C6 1.50, H9 1.09, H10 1.10, C14 1.53
N13: C15 1.15
C14: H1 1.09, S8 1.81, C12 1.53, C15 1.47
C15: N13 1.15, C14 1.47

Double bond: O3=C6
Triple bond: N13#C15

SMILES: CS[C@H](C#N)CC=O

Atoms in the order of the SMILES: C7, S8, C14, C15, N13, C12, C6, O3